Calculated reaction energies (gas phase, 298.15 K, ±0.6 kcal/mol):

| reaction | type | heat of reaction (kcal/mol) |
| --- | --- | --- |
| C=CCN(C)C(=O)C(Cl)C#N + Cl = C=CCN(C)C(=O)CC#N + ClCl | reverse of the chlorination of a saturated carbon | 20.3 |
| CN(CC1CC=CCC1)C(=O)CC#N = C=CCN(C)C(=O)CC#N + C=CC=C | reverse of the Diels-Alder reaction with 1,3-butadiene | 40.3 |
| ClCNCc1cnc(Br)o1 + Cl = CNCc1cnc(Br)o1 + ClCl | reverse of the chlorination of a saturated carbon | 33.7 |
| CNCc1cnc(Cl)o1 + Br = CNCc1cnc(Br)o1 + Cl | reverse of the exchange of bromine for chlorine | -0.5 |
| CS(=O)c1cccnc1Cl + O = CSc1cccnc1Cl + OO | reverse of the oxidation of the sulfur atom with hydrogen peroxide | 51.8 |
| ClCSc1cccnc1Cl + Cl = CSc1cccnc1Cl + ClCl | reverse of the chlorination of a saturated carbon | 27.1 |
| CC(=O)NC1(Cl)CC(=O)N(Br)C1 + Cl = CC(=O)NC1CC(=O)N(Br)C1 + ClCl | reverse of the chlorination of a saturated carbon | 28.8 |
| CC + O=CNC1CC(=O)N(Br)C1 = CC(=O)NC1CC(=O)N(Br)C1 + C | reverse of the exchange of groups with methane | -9.2 |
| CC + CCCC(C)=N = CCCC(=N)CC + C | reverse of the exchange of groups with methane | -1.9 |
| CCCC(N)CC = CCCC(=N)CC + [H][H] | reverse of the hydrogenation of the C=N bond | 19.9 |
| OCCSCF = O=CCSCF + [H][H] | reverse of the hydrogenation of the C=O bond | 19.2 |
| O=CCS(=O)CF + O = O=CCSCF + OO | reverse of the oxidation of the sulfur atom with hydrogen peroxide | 45.0 |
| CN=CC(CCC(C)=O)N(C)C + O = CC(=O)CCC(C=O)N(C)C + CN | reverse of the imine formation with methylamine | 3.9 |
| CC(=O)CCC(CO)N(C)C = CC(=O)CCC(C=O)N(C)C + [H][H] | reverse of the hydrogenation of the C=O bond | 17.0 |
| Fc1ccc(-c2cc(Cl)n[nH]2)cc1 + Cl = Fc1ccc(-c2ccn[nH]2)cc1 + ClCl | reverse of the chlorination of the aromatic ring | 27.6 |
| Fc1ccc(-c2[nH]ncc2Cl)cc1 + Cl = Fc1ccc(-c2ccn[nH]2)cc1 + ClCl | reverse of the chlorination of the aromatic ring | 26.1 |